Deprotonation enthalpies (computed, gas phase, 298.15 K, machine-learned potential, ±2 kJ/mol)

**COC(O)CS(C)=O**

ion formed          atom  deprotonation enthalpy (kJ/mol)
COC([O-])CS(C)=O    O     1479
[CH2-]S(=O)CC(O)OC  C     1528
COC(O)[CH-]S(C)=O   C     1536

**OCCC1(CCO)CC1**

ion formed        atom  deprotonation enthalpy (kJ/mol)
[O-]CCC1(CCO)CC1  O     1501

**CN(C)COCO**

ion formed    atom  deprotonation enthalpy (kJ/mol)
CN(C)COC[O-]  O     1528

**CC(=O)CCCCC#N**

ion formed          atom  deprotonation enthalpy (kJ/mol)
CC(=O)[CH-]CCCC#N   C     1496
[CH2-]C(=O)CCCCC#N  C     1497
CC(=O)CCC[CH-]C#N   C     1542